Reaction enthalpies from bond strengths (computed, gas phase, 298.15 K, bond dissociation enthalpies in kJ/mol, ±2 kJ/mol)

CC(C)(C)CC(=O)C=CCC#N + [H][H] -> C#N + CC=CC(=O)CC(C)(C)C
Broken: C-C in CC(C)(C)CC(=O)C=CCC#N 428.5, H-H in [H][H] 435.4
Formed: C-H in C#N 528.3, C-H in CC=CC(=O)CC(C)(C)C 354.0
ΔH = 863.9 - 882.3 = -18.4 kJ/mol